Calculated enthalpies of isomers of C6H14N4Si (gas phase, 298.15 K, from a machine-learned potential, ±2 kJ/mol)

| isomer | enthalpy above the lowest of these (kJ/mol) |
| --- | --- |
| C[Si](C)(C)NCc1cnn[nH]1 | 0 |
| C[Si](C)(C)c1nncn1CN | 9 |
| C[Si](C)(C)CCc1nn[nH]n1 | 62 |
| C[Si](C)(C)c1[nH]ncc1NN | 107 |
| C[Si](C)(CNN)c1cnc[nH]1 | 67 |